# Calculated isomers (isolated molecules, 298.15 K, ±1.2 kJ/mol)

## C11H18BBrN6O2S2Si

isomer: enthalpy above the lowest of these (kJ/mol)
- CCc1c(/C(CN)=N/c2nnsn2)nsc1[Si@](C)(CBr)CB(O)O: 0
- CCc1c(/C(CN)=N\c2nnsn2)nsc1[Si@](C)(CBr)CB(O)O: 9

## C12H15NO2

- CC[C@H]1NC(=O)[C@H]1c1ccc(OC)cc1: 0
- CC[C@H]1NC(=O)[C@@H]1c1ccc(OC)cc1: 0